Geometry and vibrations of CC(=O)O[C@@H](CC#N)COc1ccccc1, C12H13NO3 (calculated, isolated molecules, Å, at the energy minimum)

Harmonic vibrations (cm^-1): 26, 37, 43, 54, 69, 84, 91, 156, 172, 192, 239, 240, 283, 356, 372, 409, 420, 466, 504, 514, 594, 604, 622, 662, 683, 703, 765, 824, 831, 850, 893, 901, 936, 970, 979, 998, 1015, 1017, 1046, 1075, 1078, 1098, 1106, 1116, 1171, 1172, 1196, 1233, 1270, 1271, 1286, 1330, 1343, 1350, 1360, 1399, 1414, 1442, 1474, 1480, 1488, 1493, 1525, 1538, 1640, 1653, 1806, 2299, 3023, 3068, 3076, 3084, 3105, 3138, 3144, 3185, 3186, 3193, 3205, 3213, 3220
Zero-point energy: 607.5 kJ/mol
Entropy at 298.15 K (vibrations below 60 cm^-1 counted as 60): 534.5 J/(mol K)
Rotational constants (GHz): 1.150, 0.229, 0.220

29
CC(=O)O[C@@H](CC#N)COc1ccccc1
C -4.0715 -1.5829 2.1853
C -3.4460 -1.2931 0.8569
O -3.9286 -1.5227 -0.2204
O -2.2275 -0.7249 1.0146
C -1.5269 -0.4019 -0.1896
C -2.0973 0.8583 -0.8350
C -2.0749 1.9954 0.0845
N -2.0475 2.8786 0.8298
C -0.0837 -0.2428 0.2364
O 0.6484 0.0251 -0.9410
C 1.9954 0.2146 -0.8066
C 2.6700 0.1661 0.4079
C 4.0490 0.3760 0.4282
C 4.7476 0.6303 -0.7416
C 4.0580 0.6752 -1.9523
C 2.6892 0.4684 -1.9893
H -5.0827 -1.9425 2.0357
H -4.0714 -0.6829 2.7954
H -3.4818 -2.3360 2.7045
H -1.6255 -1.2210 -0.9001
H -3.1207 0.6724 -1.1531
H -1.4995 1.1005 -1.7125
H 0.0071 0.5793 0.9520
H 0.2580 -1.1656 0.7107
H 2.1474 -0.0259 1.3320
H 4.5707 0.3387 1.3739
H 5.8149 0.7927 -0.7154
H 4.5905 0.8727 -2.8718
H 2.1395 0.4979 -2.9190